Computed positions (Å), relaxed molecules. Atoms in the order of the SMILES, hydrogens last

Positions:
C1 2.881 -2.470 0.482
C2 1.817 -1.749 0.106
C3 1.040 -0.949 1.036
C4 -0.011 -0.166 0.726
C5 -0.485 0.025 -0.668
C6 0.369 0.517 -1.658
C7 -0.078 0.717 -2.960
C8 -1.394 0.419 -3.258
F9 -1.835 0.608 -4.513
C10 -2.274 -0.064 -2.307
C11 -1.810 -0.252 -1.011
C12 -0.771 0.593 1.757
C13 -0.177 0.966 3.080
C14 -0.399 2.027 2.036
H15 3.220 -2.470 1.510
H16 3.431 -3.073 -0.225
H17 1.501 -1.769 -0.930
H18 1.328 -1.027 2.079
H19 1.393 0.752 -1.404
H20 0.575 1.100 -3.731
H21 -3.294 -0.284 -2.582
H22 -2.489 -0.634 -0.260
H23 -1.838 0.399 1.759
H24 0.843 0.679 3.281
H25 -0.828 0.958 3.941
H26 -1.193 2.743 2.185
H27 0.476 2.406 1.528

SMILES: C=C/C=C(\c1ccc(F)cc1)C1CC1

---

Positions:
C1 0.828 -1.203 3.114
C2 0.179 -1.208 2.099
C3 -0.599 -1.207 0.857
C4 -1.833 -0.347 0.915
C5 -2.237 0.342 1.978
O6 0.212 -0.841 -0.268
C7 0.738 0.416 -0.211
C8 1.299 0.983 -1.277
C9 1.380 0.314 -2.618
C10 0.749 1.119 -3.667
N11 0.256 1.768 -4.487
H12 1.405 -1.209 4.006
H13 -0.890 -2.233 0.631
H14 -2.394 -0.323 -0.010
H15 -3.139 0.934 1.941
H16 -1.680 0.324 2.905
H17 0.696 0.912 0.750
H18 1.719 1.971 -1.165
H19 0.892 -0.658 -2.584
H20 2.419 0.149 -2.909

SMILES: C#C[C@@H](C=C)O/C=C\CC#N

---

Positions:
C1 0.606 -1.943 0.267
C2 0.393 -0.726 -0.233
C3 1.298 0.432 0.060
C4 0.653 1.500 0.908
O5 -0.446 1.459 1.392
O6 1.486 2.547 1.078
C7 -0.758 -0.441 -1.126
C8 -2.129 -0.400 -0.610
O9 -1.660 -1.511 -1.383
H10 1.443 -2.135 0.923
H11 -0.060 -2.758 0.023
H12 1.641 0.913 -0.860
H13 2.195 0.099 0.583
H14 1.015 3.180 1.637
H15 -0.533 0.165 -1.998
H16 -2.868 0.217 -1.102
H17 -2.277 -0.602 0.441

SMILES: C=C(CC(=O)O)[C@@H]1CO1

---

Positions:
N1 -2.736 -2.444 -2.062
C2 -2.002 -1.744 -1.105
C3 -1.664 -0.404 -1.307
C4 -0.882 0.276 -0.385
C5 -0.407 -0.362 0.766
C6 0.417 0.324 1.770
C7 1.370 1.240 1.547
C8 1.827 1.687 0.188
O9 1.197 2.881 -0.219
C10 3.325 1.872 0.189
O11 3.843 2.906 -0.156
C12 -0.776 -1.695 0.972
C13 -1.548 -2.382 0.051
H14 -3.243 -3.235 -1.703
H15 -3.316 -1.867 -2.647
H16 -2.024 0.111 -2.187
H17 -0.663 1.323 -0.548
H18 0.224 0.048 2.800
H19 1.856 1.700 2.400
H20 1.616 0.887 -0.532
H21 1.909 3.494 -0.448
H22 3.923 1.009 0.524
H23 -0.440 -2.205 1.866
H24 -1.806 -3.419 0.226

SMILES: Nc1ccc(/C=C\[C@@H](O)C=O)cc1